# Bond dissociation enthalpies of CC(C)(C)CCCC[N+](=O)[O-], computed (gas phase, 298.15 K, machine-learned potential, ±0.5 kcal/mol)

bond	radicals formed	bond dissociation enthalpy (kcal/mol)
C-N	[CH2]CCCC(C)(C)C + O=[N+][O-]	62.7
C-C	tert-butyl radical, C[C](C)C + [CH2]CCC[N+](=O)[O-]	86.1
C-C	methyl radical, [CH3] + C[C](C)CCCC[N+](=O)[O-]	87.0
C-C	[CH2]C(C)(C)C + [CH2]CC[N+](=O)[O-]	89.6
C-C	[CH2]CC(C)(C)C + [CH2]C[N+](=O)[O-]	90.5
C-C	[CH2]CCC(C)(C)C + [CH2][N+](=O)[O-]	91.3
C-H	CC(C)(C)CCC[CH][N+](=O)[O-] + hydrogen atom, [H]	96.7
C-H	CC(C)(C)C[CH]CC[N+](=O)[O-] + hydrogen atom, [H]	98.0
C-H	CC(C)(C)[CH]CCC[N+](=O)[O-] + hydrogen atom, [H]	98.9
C-H	CC(C)(C)CC[CH]C[N+](=O)[O-] + hydrogen atom, [H]	99.5
C-H	[CH2]C(C)(C)CCCC[N+](=O)[O-] + hydrogen atom, [H]	102.1